# Calculated bond dissociation enthalpies (gas phase, 298.15 K, machine-learned potential, ±2 kJ/mol)

## CC(C)(C)c1ccc(S(C)(=O)=O)nc1

bond: radicals formed; bond dissociation enthalpy (kJ/mol)
C-H: CC(C)(C)c1c[c]c(S(C)(=O)=O)nc1 + [H]; 483
C-H: CC(C)(C)c1[c]cc(S(C)(=O)=O)nc1 + [H]; 465
C-H: CC(C)(C)c1[c]nc(S(C)(=O)=O)cc1 + [H]; 446
C-H: [CH2]S(=O)(=O)c1ccc(C(C)(C)C)cn1 + [H]; 438
C-H: [CH2]C(C)(C)c1ccc(S(C)(=O)=O)nc1 + [H]; 429
C-C: C[C](C)C + CS(=O)(=O)c1cc[c]cn1; 420
C-S: CC(C)(C)c1cc[c]nc1 + C[S](=O)=O; 323
C-C: [CH3] + C[C](C)c1ccc(S(C)(=O)=O)nc1; 316
C-S: CC(C)(C)c1ccc([S](=O)=O)nc1 + [CH3]; 305

## CC(C)(C)c1ccc(S)cn1

C-H: CC(C)(C)c1c[c]c(S)cn1 + [H]; 468
C-H: CC(C)(C)c1[c]cc(S)cn1 + [H]; 466
C-H: CC(C)(C)c1ccc(S)[c]n1 + [H]; 443
C-H: [CH2]C(C)(C)c1ccc(S)cn1 + [H]; 428
C-C: C[C](C)C + Sc1cc[c]nc1; 403
C-S: CC(C)(C)c1cc[c]cn1 + [SH]; 367
S-H: CC(C)(C)c1ccc([S])cn1 + [H]; 332
C-C: [CH3] + C[C](C)c1ccc(S)cn1; 313

## CC(C)(C)c1ccc(S)nc1

C-H: CC(C)(C)c1c[c]c(S)nc1 + [H]; 473
C-H: CC(C)(C)c1[c]cc(S)nc1 + [H]; 464
C-H: CC(C)(C)c1[c]nc(S)cc1 + [H]; 444
C-H: [CH2]C(C)(C)c1ccc(S)nc1 + [H]; 428
C-C: C[C](C)C + Sc1cc[c]cn1; 418
S-H: CC(C)(C)c1ccc([S])nc1 + [H]; 357
C-S: CC(C)(C)c1cc[c]nc1 + [SH]; 356
C-C: [CH3] + C[C](C)c1ccc(S)nc1; 317